## Vibrations, calculated (gas phase, harmonic)

### C[C@H]1CC[C@H](C(C)(C)C)[C@H](OC(F)(F)F)C1, C12H21F3O

Vibrational wavenumbers, cm⁻¹: 28, 47, 72, 85, 115, 165, 173, 211, 230, 235, 243, 265, 278, 286, 303, 310, 331, 362, 389, 430, 443, 448, 457, 484, 526, 574, 601, 630, 668, 712, 775, 802, 833, 861, 900, 919, 943, 952, 956, 961, 967, 997, 1021, 1036, 1043, 1058, 1064, 1094, 1116, 1144, 1171, 1175, 1207, 1225, 1249, 1261, 1265, 1276, 1297, 1314, 1323, 1336, 1346, 1355, 1376, 1390, 1399, 1403, 1405, 1414, 1420, 1425, 1434, 1484, 1487, 1492, 1494, 1497, 1505, 1506, 1507, 1513, 1519, 1530, 2986, 3002, 3022, 3025, 3025, 3029, 3035, 3039, 3051, 3068, 3094, 3095, 3098, 3100, 3101, 3102, 3107, 3110, 3119, 3128, 3143
Zero-point energy: 843.5 kJ/mol
Entropy at 298.15 K (vibrations below 60 cm^-1 counted as 60): 534.1 J/(mol K)
Rotational constants (GHz): 0.535, 0.515, 0.313

### C[C@H]1CC[C@@H](C(C)(C)C)[C@H](OC(F)(F)F)C1, C12H21F3O

Vibrational wavenumbers, cm⁻¹: 34, 47, 55, 86, 97, 168, 189, 204, 221, 235, 248, 262, 276, 308, 311, 341, 365, 384, 387, 410, 431, 456, 461, 486, 499, 541, 616, 630, 668, 682, 770, 796, 836, 862, 900, 929, 949, 950, 957, 961, 976, 1000, 1004, 1043, 1046, 1050, 1080, 1098, 1105, 1150, 1153, 1167, 1199, 1222, 1240, 1257, 1270, 1276, 1290, 1319, 1330, 1337, 1340, 1370, 1381, 1386, 1391, 1402, 1404, 1411, 1421, 1426, 1435, 1485, 1489, 1493, 1494, 1498, 1505, 1512, 1514, 1516, 1523, 1531, 2995, 3020, 3026, 3033, 3033, 3035, 3037, 3044, 3045, 3071, 3076, 3096, 3100, 3103, 3106, 3110, 3111, 3113, 3124, 3129, 3167
Zero-point energy: 844.1 kJ/mol
Entropy at 298.15 K (vibrations below 60 cm^-1 counted as 60): 534.9 J/(mol K)
Rotational constants (GHz): 0.604, 0.470, 0.313

### C[C@H]1CC[C@H]([C@](C)(O)O[C@H]2COC[C@H]2N(C)C)[C@H]1NOC(N)=O, C15H29N3O5

Vibrational wavenumbers, cm⁻¹: 24, 33, 39, 47, 67, 72, 76, 98, 121, 128, 170, 183, 202, 204, 217, 225, 230, 246, 251, 260, 270, 294, 313, 327, 344, 359, 372, 385, 394, 406, 415, 460, 479, 496, 506, 533, 548, 586, 605, 666, 686, 704, 721, 773, 780, 782, 814, 829, 842, 858, 871, 884, 917, 926, 943, 955, 971, 979, 981, 987, 1000, 1029, 1037, 1039, 1065, 1069, 1075, 1094, 1105, 1111, 1119, 1124, 1129, 1150, 1158, 1164, 1191, 1204, 1207, 1211, 1230, 1233, 1243, 1249, 1273, 1279, 1297, 1303, 1313, 1315, 1322, 1336, 1347, 1354, 1368, 1382, 1387, 1394, 1404, 1404, 1418, 1421, 1423, 1445, 1472, 1486, 1491, 1494, 1498, 1501, 1505, 1506, 1508, 1509, 1511, 1518, 1519, 1525, 1527, 1625, 1810, 2971, 2988, 2995, 3000, 3009, 3036, 3042, 3045, 3052, 3064, 3068, 3072, 3079, 3084, 3086, 3093, 3106, 3113, 3116, 3124, 3128, 3134, 3138, 3142, 3168, 3349, 3443, 3613, 3743
Zero-point energy: 1198.0 kJ/mol
Entropy at 298.15 K (vibrations below 60 cm^-1 counted as 60): 674.6 J/(mol K)
Rotational constants (GHz): 0.447, 0.150, 0.140